A distorted molecule, calculated positions (Å), relaxed positions (Å), forces (eV/Å, ±0.009) and work on the way back, half of force times distance (eV). Atoms in the order of the SMILES, hydrogens last

**O=CC[C@H](O)Oc1ccccc1**

atom  x (Å)   y (Å)   z (Å)   x0 (Å)  y0 (Å)  z0 (Å)  Fx (eV/Å)  Fy (eV/Å)  Fz (eV/Å)  work (eV)
O1    3.083   1.717   0.879   3.083   1.717   0.879   -0.246     -0.145     0.253      0.000
C2    2.239   2.269   1.548   2.239   2.269   1.548   -0.729     0.426      0.050      0.000
C3    0.962   1.641   2.126   1.030   1.585   2.126   4.535      -3.811     0.180      0.261
C4    0.647   0.301   1.411   0.647   0.301   1.411   -0.499     0.598      0.194      0.000
O5    1.685   -0.622  1.367   1.685   -0.622  1.367   -0.021     0.395      0.151      0.000
O6    0.217   0.709   0.128   0.217   0.709   0.128   -0.029     -0.102     -0.097     0.000
C7    -0.493  -0.190  -0.625  -0.493  -0.190  -0.625  0.016      0.045      -0.031     0.000
C8    -1.093  0.334   -1.768  -1.093  0.334   -1.768  -0.009     -0.010     -0.013     0.000
C9    -1.845  -0.489  -2.592  -1.845  -0.489  -2.592  0.001      0.049      -0.002     0.000
C10   -2.006  -1.836  -2.283  -2.006  -1.836  -2.283  -0.007     -0.047     -0.007     0.000
C11   -1.399  -2.349  -1.146  -1.399  -2.349  -1.146  0.013      0.011      0.025      0.000
C12   -0.633  -1.537  -0.311  -0.633  -1.537  -0.311  -0.012     -0.033     -0.009     0.000
H13   2.347   3.339   1.793   2.347   3.339   1.793   0.154      0.026      0.013      0.000
H14   0.191   2.281   2.121   0.191   2.281   2.121   -2.739     2.264      -0.036     0.000
H15   1.259   1.363   3.172   1.259   1.363   3.172   -0.430     0.424      -0.627     0.000
H16   -0.180  -0.192  1.925   -0.180  -0.192  1.925   0.007      -0.069     -0.044     0.000
H17   2.449   -0.153  1.003   2.449   -0.153  1.003   -0.002     -0.013     -0.003     0.000
H18   -0.961  1.384   -1.990  -0.961  1.384   -1.990  -0.002     -0.009     -0.001     0.000
H19   -2.309  -0.075  -3.476  -2.309  -0.075  -3.476  0.001      -0.001     -0.002     0.000
H20   -2.592  -2.478  -2.925  -2.592  -2.478  -2.925  0.002      0.007      0.002      0.000
H21   -1.504  -3.397  -0.903  -1.504  -3.397  -0.903  -0.004     -0.002     0.000      0.000
H22   -0.132  -1.961  0.544   -0.132  -1.961  0.544   0.002      -0.003     0.003      0.000

Sum of the work: 0.261 eV. Energy above the relaxed shape: 0.244 eV